# Isomers (calculated, isolated molecules, 298.15 K, ±0.011 eV)

## C17H25NO3

| isomer | ΔH relative to the lowest isomer listed (eV) |
| --- | --- |
| Cc1ccc(C(=O)O[C@H]2CCCCN[C@H]3CCCC[C@H]32)o1 | 0.198 |
| Cc1ccc(C(=O)O[C@H]2CCCCN[C@H]3CCCC[C@@H]32)o1 | 0.117 |
| Cc1ccc(C(=O)O[C@H]2CCCCN[C@@H]3CCCC[C@@H]32)o1 | 0.012 |
| Cc1ccc(C(=O)O[C@H]2CCCCN[C@@H]3CCCC[C@H]32)o1 | 0.000 |

## C6H11N3O3

| isomer | ΔH relative to the lowest isomer listed (eV) |
| --- | --- |
| O=[N+]([O-])[C@H]1NCCC[C@H]1/C=N/O | 0.182 |
| O=[N+]([O-])[C@H]1NCCC[C@@H]1/C=N/O | 0.011 |
| O=[N+]([O-])[C@H]1NCCC[C@H]1/C=N\O | 0.002 |
| O=[N+]([O-])[C@H]1NCCC[C@@H]1/C=N\O | 0.000 |